Vibrations of CC(=O)Nc1n[nH]c(C#CF)n1, C6H5FN4O, computed (isolated molecules, harmonic)

Vibrational wavenumbers, cm⁻¹: 32, 64, 69, 106, 178, 183, 278, 292, 351, 372, 381, 409, 485, 518, 526, 552, 594, 648, 710, 764, 802, 915, 1019, 1029, 1047, 1065, 1173, 1194, 1289, 1333, 1361, 1420, 1442, 1465, 1486, 1527, 1598, 1613, 1770, 2410, 3067, 3141, 3181, 3616, 3679
Zero-point energy: 306 kJ/mol
Entropy at 298.15 K (vibrations below 60 cm^-1 counted as 60): 439.7 J/(mol K)
Rotational constants (GHz): 4.132, 0.343, 0.317